# Tautomeric equilibria, calculated (gas phase, 298.15 K, ±0.6 kcal/mol)

{"tautomer_a": "COC(=O)c1cncc(C(=N)O)c1", "tautomer_b": "COC(=O)c1cncc(C(N)=O)c1", "delta_h_a_to_b_kcal_per_mol": -11.4, "delta_g_a_to_b_kcal_per_mol": -11.8}